Enthalpies of homolysis of CC(CF)OC(=O)Cc1cccs1 (computed, isolated molecules, 298.15 K, machine-learned potential, ±0.6 kcal/mol)

bond  radicals formed                                 enthalpy of homolysis (kcal/mol)
C-C   [CH3] (methyl radical) + O=C(Cc1cccs1)O[CH]CF   90.3
C-C   C[CH]OC(=O)Cc1cccs1 + [CH2]F                    90.8
C-F   [CH2]C(C)OC(=O)Cc1cccs1 + [F] (fluorine atom)   112.8
C-O   C[CH]CF + [O]C(=O)Cc1cccs1                      90.2
C-O   CC([O])CF + O=[C]Cc1cccs1                       101.3
C-C   CC(CF)O[C]=O + [CH2]c1cccs1                     77.9
C-C   [CH2]C(=O)OC(C)CF + [c]1cccs1                   103.5
C-H   [CH2]C(CF)OC(=O)Cc1cccs1 + [H] (hydrogen atom)  103.6
C-H   C[C](CF)OC(=O)Cc1cccs1 + [H] (hydrogen atom)    99.5
C-H   CC([CH]F)OC(=O)Cc1cccs1 + [H] (hydrogen atom)   100.0
C-H   CC(CF)OC(=O)[CH]c1cccs1 + [H] (hydrogen atom)   80.4
C-H   CC(CF)OC(=O)Cc1[c]ccs1 + [H] (hydrogen atom)    115.8
C-H   CC(CF)OC(=O)Cc1c[c]cs1 + [H] (hydrogen atom)    115.5
C-H   CC(CF)OC(=O)Cc1cc[c]s1 + [H] (hydrogen atom)    117.6